## Bonds broken and formed, calculated (isolated molecules, 298.15 K, bond dissociation enthalpies in kJ/mol, machine-learned potential, ±1.9 kJ/mol)

Cn1cnnn1 + chlorine (ClCl) -> hydrogen chloride (Cl) + Cn1nnnc1Cl; broken H-C in Cn1cnnn1 506, Cl-Cl in chlorine (ClCl) 242; formed H-Cl in hydrogen chloride (Cl) 431, C-Cl in Cn1nnnc1Cl 422; ΔH 748 - 853 = -105 kJ/mol